# Conformers, calculated (isolated molecules, atoms numbered as in the SMILES, hydrogens last, from a machine-learned potential, ±0.1 kcal/mol)

## C=C/C=C(/C(=O)c1ccccc1)C(F)(F)F

conformer,shape,relative energy (kcal/mol)
1,C1-C2-C3-C4 -179°; C3-C4-C5-O6 44°; C4-C5-C7-C8 -160°; C3-C4-C13-F14 71°,0.00
2,C1-C2-C3-C4 42°; C3-C4-C5-O6 -44°; C4-C5-C7-C8 158°; C3-C4-C13-F14 159°,4.44
3,C1-C2-C3-C4 52°; C3-C4-C5-O6 59°; C4-C5-C7-C8 -169°; C3-C4-C13-F14 53°,5.63

## C=C/C=C(\C(=O)c1ccccc1)C(F)(F)F

conformer,shape,relative energy (kcal/mol)
1,C1-C2-C3-C4 179°; C3-C4-C5-O6 119°; C4-C5-C7-C8 167°; C3-C4-C13-F14 134°,0.00
2,C1-C2-C3-C4 178°; C3-C4-C5-O6 111°; C4-C5-C7-C8 169°; C3-C4-C13-F14 -116°,0.07
3,C1-C2-C3-C4 180°; C3-C4-C5-O6 72°; C4-C5-C7-C8 16°; C3-C4-C13-F14 -132°,0.53
4,C1-C2-C3-C4 -180°; C3-C4-C5-O6 -56°; C4-C5-C7-C8 158°; C3-C4-C13-F14 25°,0.55
5,C1-C2-C3-C4 178°; C3-C4-C5-O6 58°; C4-C5-C7-C8 -159°; C3-C4-C13-F14 100°,0.56

## C=C/C=C(/C(=O)c1ccccc1)[Si](C)(C)C

conformer,shape,relative energy (kcal/mol)
1,C1-C2-C3-C4 -178°; C3-C4-C5-O6 -137°; C4-C5-C7-C8 26°; C3-C4-Si13-C14 -150°,0.00
2,C1-C2-C3-C4 179°; C3-C4-C5-O6 128°; C4-C5-C7-C8 162°; C3-C4-Si13-C14 -66°,0.19
3,C1-C2-C3-C4 -179°; C3-C4-C5-O6 73°; C4-C5-C7-C8 15°; C3-C4-Si13-C14 -176°,1.11
4,C1-C2-C3-C4 44°; C3-C4-C5-O6 134°; C4-C5-C7-C8 -25°; C3-C4-Si13-C14 146°,3.77